Conformers, calculated (isolated molecules, atoms numbered as in the SMILES, hydrogens last, machine-learned potential, ±0.004 eV)

C=C(C)c1cccnc1C1CC1:

| conformer | shape | energy above the lowest (eV) |
| --- | --- | --- |
| 1 | C1-C2-C4-C5 -73°; N8-C9-C10-C11 -40° | 0.000 |
| 2 | C1-C2-C4-C5 69°; N8-C9-C10-C11 -23° | 0.001 |

C=C(C)c1cccnc1CCO:

| conformer | shape | energy above the lowest (eV) |
| --- | --- | --- |
| 1 | C1-C2-C4-C5 -93°; N8-C9-C10-C11 -31°; C9-C10-C11-O12 70°; C10-C11-O12-H25 -56°; hydrogen bond O12-H···N8 2.02 Å | 0.000 |
| 2 | C1-C2-C4-C5 77°; N8-C9-C10-C11 53°; C9-C10-C11-O12 -69°; C10-C11-O12-H25 43°; hydrogen bond O12-H···N8 2.00 Å | 0.001 |
| 3 | C1-C2-C4-C5 -84°; N8-C9-C10-C11 -38°; C9-C10-C11-O12 71°; C10-C11-O12-H25 -53°; hydrogen bond O12-H···N8 2.01 Å | 0.001 |
| 4 | C1-C2-C4-C5 -79°; N8-C9-C10-C11 -60°; C9-C10-C11-O12 -68°; C10-C11-O12-H25 168° | 0.083 |
| 5 | C1-C2-C4-C5 86°; N8-C9-C10-C11 -79°; C9-C10-C11-O12 179°; C10-C11-O12-H25 -178° | 0.128 |

C=C(C)c1cccnc1[S@](C)=O:

| conformer | shape | energy above the lowest (eV) |
| --- | --- | --- |
| 1 | C1-C2-C4-C5 -103°; N8-C9-S10-C11 -16° | 0.000 |
| 2 | C1-C2-C4-C5 82°; N8-C9-S10-C11 -88° | 0.020 |
| 3 | C1-C2-C4-C5 -69°; N8-C9-S10-C11 31° | 0.050 |

C=C(C)c1ncccc1-c1ccc(OC)cc1:

| conformer | shape | energy above the lowest (eV) |
| --- | --- | --- |
| 1 | C1-C2-C4-N5 133°; C8-C9-C10-C11 124°; C12-C13-O14-C15 178° | 0.000 |
| 2 | C1-C2-C4-N5 -133°; C8-C9-C10-C11 53°; C12-C13-O14-C15 180° | 0.003 |
| 3 | C1-C2-C4-N5 -54°; C8-C9-C10-C11 -50°; C12-C13-O14-C15 -179° | 0.023 |
| 4 | C1-C2-C4-N5 53°; C8-C9-C10-C11 -128°; C12-C13-O14-C15 -180° | 0.026 |

C=C(C)c1ncccc1O:

| conformer | shape | energy above the lowest (eV) |
| --- | --- | --- |
| 1 | C1-C2-C4-N5 -134°; C8-C9-O10-H19 -177° | 0.000 |
| 2 | C1-C2-C4-N5 -167°; C8-C9-O10-H19 -2° | 0.134 |
| 3 | C1-C2-C4-N5 31°; C8-C9-O10-H19 0° | 0.194 |

C=C(C)c1ncccc1OC(F)(F)F:

| conformer | shape | energy above the lowest (eV) |
| --- | --- | --- |
| 1 | C1-C2-C4-N5 -142°; C8-C9-O10-C11 -84°; C9-O10-C11-F12 67° | 0.000 |
| 2 | C1-C2-C4-N5 -137°; C8-C9-O10-C11 -86°; C9-O10-C11-F12 66° | 0.000 |
| 3 | C1-C2-C4-N5 -146°; C8-C9-O10-C11 -15°; C9-O10-C11-F12 -172° | 0.050 |